Proton affinities of NCC(N)=O (calculated, gas phase, 298.15 K, machine-learned potential, ±0.017 eV)

ion formed,atom,proton affinity (eV)
NC(=O)C[NH3+],N,9.464
NCC(N)=[OH+],O,9.132